Computed geometry and vibrations (isolated molecules, Å, at the energy minimum)

CC(C)c1cccc(S(N)(=O)=O)c1C(=O)O[C@H]1CC[C@H]2CCC[C@H]21, C18H25NO4S

Vibrational wavenumbers, cm⁻¹: 19, 38, 41, 63, 85, 89, 89, 109, 133, 143, 165, 174, 204, 222, 233, 238, 253, 263, 276, 288, 297, 314, 350, 355, 363, 420, 420, 437, 458, 476, 506, 517, 545, 565, 582, 600, 618, 619, 636, 696, 705, 738, 755, 786, 789, 823, 835, 837, 865, 873, 879, 894, 922, 925, 934, 936, 944, 949, 961, 975, 990, 1007, 1012, 1031, 1038, 1061, 1077, 1084, 1100, 1130, 1140, 1144, 1154, 1167, 1170, 1187, 1195, 1202, 1213, 1223, 1225, 1247, 1284, 1285, 1302, 1306, 1311, 1313, 1323, 1328, 1341, 1345, 1352, 1357, 1365, 1378, 1380, 1393, 1403, 1417, 1423, 1480, 1489, 1490, 1492, 1494, 1495, 1498, 1509, 1509, 1514, 1519, 1601, 1616, 1639, 1748, 3031, 3035, 3036, 3038, 3044, 3048, 3060, 3065, 3073, 3074, 3089, 3100, 3106, 3111, 3114, 3116, 3116, 3119, 3123, 3143, 3182, 3201, 3220, 3470, 3620
Zero-point energy: 260.3 kcal/mol
Entropy at 298.15 K (vibrations below 60 cm^-1 counted as 60): 650.4 J/(mol K)
Rotational constants (GHz): 0.299, 0.207, 0.149

49
C18H25NO4S
C 1.9548 0.3537 2.3492
C 2.3588 -0.0216 0.9237
C 3.8789 -0.0231 0.7665
C 1.7649 -1.3592 0.5368
C 2.1721 -2.5101 1.2212
C 1.6737 -3.7615 0.9025
C 0.7498 -3.8986 -0.1282
C 0.3406 -2.7707 -0.8220
S -0.8512 -2.9865 -2.1200
N -0.0676 -2.7471 -3.5259
O -1.7934 -1.9233 -1.9861
O -1.2543 -4.3530 -2.1051
C 0.8299 -1.4972 -0.4925
C 0.3997 -0.3014 -1.2934
O 0.7062 -0.1426 -2.4552
O -0.3146 0.5537 -0.5775
C -0.8236 1.7246 -1.2861
C -2.0870 1.3315 -2.0333
C -3.1146 1.1338 -0.9099
C -2.7116 2.1415 0.1845
C -2.4671 1.5823 1.5876
C -1.4795 2.5755 2.1977
C -0.4991 2.8757 1.0516
C -1.3265 2.7083 -0.2349
H 2.3359 1.3425 2.6045
H 2.3636 -0.3592 3.0665
H 0.8709 0.3619 2.4606
H 1.9607 0.7390 0.2524
H 4.1683 -0.2812 -0.2514
H 4.3456 -0.7391 1.4434
H 4.2796 0.9635 0.9983
H 2.8942 -2.4166 2.0212
H 1.9995 -4.6321 1.4535
H 0.3325 -4.8586 -0.3924
H 0.5629 -3.5048 -3.7449
H 0.3665 -1.8292 -3.5629
H -0.0245 2.1046 -1.9184
H -2.3682 2.1726 -2.6709
H -1.9527 0.4537 -2.6591
H -4.1333 1.2815 -1.2629
H -3.0438 0.1136 -0.5330
H -3.4351 2.9564 0.2512
H -3.3824 1.4740 2.1687
H -2.0004 0.5978 1.5050
H -0.9805 2.1965 3.0895
H -2.0082 3.4883 2.4811
H 0.3193 2.1583 1.0671
H -0.0632 3.8701 1.1331
H -1.4464 3.6620 -0.7515

CC(C)c1cccc(S(N)(=O)=O)c1C(=O)O[C@H]1CC[C@H]2CCC[C@@H]21, C18H25NO4S

Vibrational wavenumbers, cm⁻¹: 23, 31, 39, 48, 59, 84, 92, 100, 111, 125, 139, 164, 177, 204, 221, 226, 248, 263, 268, 275, 294, 303, 310, 348, 364, 406, 420, 435, 474, 480, 486, 507, 520, 556, 576, 589, 606, 616, 620, 657, 701, 739, 751, 763, 783, 796, 823, 835, 858, 867, 893, 901, 922, 933, 937, 946, 952, 968, 977, 978, 998, 1006, 1022, 1039, 1062, 1073, 1102, 1111, 1129, 1134, 1142, 1143, 1148, 1171, 1173, 1186, 1202, 1203, 1223, 1236, 1244, 1258, 1274, 1284, 1285, 1306, 1308, 1314, 1323, 1324, 1327, 1333, 1341, 1364, 1375, 1388, 1401, 1405, 1417, 1422, 1429, 1482, 1489, 1490, 1492, 1493, 1500, 1502, 1512, 1513, 1518, 1520, 1601, 1616, 1639, 1750, 2976, 3010, 3031, 3038, 3043, 3049, 3050, 3061, 3064, 3065, 3079, 3094, 3101, 3105, 3111, 3114, 3120, 3120, 3125, 3134, 3187, 3203, 3220, 3468, 3620
Zero-point energy: 259.8 kcal/mol
Entropy at 298.15 K (vibrations below 60 cm^-1 counted as 60): 665.5 J/(mol K)
Rotational constants (GHz): 0.313, 0.183, 0.129

49
C18H25NO4S
C 1.4735 -2.4289 2.4026
C 2.2780 -1.2319 1.8960
C 3.7501 -1.3608 2.2803
C 1.6655 0.0593 2.3977
C 1.8553 0.4563 3.7251
C 1.3015 1.6261 4.2204
C 0.5420 2.4438 3.3910
C 0.3437 2.0658 2.0720
S -0.6629 3.1065 1.0449
N 0.3296 3.8106 -0.0361
O -1.1774 4.1498 1.8678
O -1.5205 2.2362 0.3079
C 0.8877 0.8753 1.5714
C 0.6794 0.5005 0.1347
O 1.1601 1.1168 -0.7913
O -0.0546 -0.5946 0.0118
C -0.3310 -1.0311 -1.3429
C -0.8855 -2.4741 -1.2661
C -2.1332 -2.5124 -2.1887
C -1.9535 -1.2593 -3.0310
C -3.0635 -0.4852 -3.7194
C -2.4728 0.9522 -3.8229
C -1.2521 1.0094 -2.8564
C -1.4313 -0.2468 -2.0228
H 0.4338 -2.3574 2.0879
H 1.4999 -2.4704 3.4926
H 1.8915 -3.3596 2.0183
H 2.2266 -1.2307 0.8065
H 4.1725 -2.2568 1.8263
H 3.8764 -1.4518 3.3589
H 4.3255 -0.5004 1.9411
H 2.4475 -0.1656 4.3820
H 1.4575 1.9033 5.2531
H 0.0896 3.3553 3.7517
H 0.8411 3.1224 -0.5816
H 0.9163 4.5166 0.3846
H 0.6005 -0.9728 -1.9058
H -0.1289 -3.1881 -1.5883
H -1.1357 -2.7103 -0.2331
H -3.0469 -2.4290 -1.5978
H -2.1906 -3.4344 -2.7646
H -1.1491 -1.4382 -3.7579
H -3.9523 -0.4863 -3.0852
H -3.3481 -0.8888 -4.6898
H -3.2207 1.6941 -3.5484
H -2.1656 1.1746 -4.8438
H -0.3151 0.9513 -3.4132
H -1.2353 1.9186 -2.2616
H -2.2190 -0.0793 -1.2779

CC(C)c1cccc(S(N)(=O)=O)c1C(=O)O[C@H]1CC[C@@H]2CCC[C@@H]21, C18H25NO4S

Vibrational wavenumbers, cm⁻¹: 25, 38, 43, 51, 67, 88, 94, 101, 131, 140, 162, 174, 203, 214, 228, 232, 248, 264, 264, 279, 300, 310, 343, 362, 367, 389, 419, 431, 470, 478, 506, 519, 558, 569, 579, 598, 616, 620, 695, 701, 736, 753, 779, 787, 791, 822, 824, 834, 842, 870, 892, 895, 898, 925, 934, 937, 946, 947, 956, 976, 977, 1002, 1006, 1026, 1058, 1063, 1064, 1088, 1101, 1130, 1131, 1142, 1146, 1153, 1172, 1181, 1186, 1202, 1212, 1221, 1224, 1236, 1280, 1285, 1304, 1307, 1312, 1314, 1323, 1325, 1337, 1341, 1345, 1351, 1367, 1371, 1386, 1400, 1403, 1416, 1422, 1482, 1487, 1490, 1493, 1493, 1499, 1500, 1503, 1512, 1518, 1519, 1601, 1616, 1639, 1749, 3030, 3033, 3038, 3046, 3049, 3055, 3060, 3060, 3074, 3087, 3091, 3094, 3104, 3105, 3108, 3114, 3114, 3120, 3123, 3142, 3186, 3202, 3219, 3468, 3620
Zero-point energy: 260.1 kcal/mol
Entropy at 298.15 K (vibrations below 60 cm^-1 counted as 60): 655.6 J/(mol K)
Rotational constants (GHz): 0.321, 0.172, 0.130

49
C18H25NO4S
C 2.4852 -0.1888 -1.9543
C 2.1341 -1.4874 -1.2283
C 2.8950 -2.6701 -1.8237
C 2.3800 -1.3406 0.2592
C 3.6847 -1.3773 0.7613
C 3.9468 -1.2404 2.1152
C 2.8994 -1.0745 3.0146
C 1.5993 -1.0372 2.5344
S 0.2833 -0.7979 3.7014
N -0.5287 -2.2049 3.7916
O 0.8787 -0.5866 4.9784
O -0.6061 0.1541 3.1189
C 1.3312 -1.1529 1.1639
C -0.0844 -1.1227 0.6674
O -0.8925 -1.9958 0.8992
O -0.3186 -0.0542 -0.0779
C -1.6722 0.0878 -0.6026
C -2.5768 0.6448 0.4817
C -2.1411 2.1117 0.5888
C -1.6084 2.5162 -0.8095
C -2.5552 3.4368 -1.5811
C -3.6400 2.4888 -2.0852
C -2.8448 1.2589 -2.5408
C -1.5904 1.1973 -1.6348
H 3.5477 0.0335 -1.8428
H 1.9163 0.6472 -1.5505
H 2.2685 -0.2775 -3.0191
H 1.0709 -1.6786 -1.3793
H 2.6229 -2.7944 -2.8715
H 3.9731 -2.5152 -1.7825
H 2.6638 -3.5951 -1.2972
H 4.5098 -1.5154 0.0762
H 4.9658 -1.2634 2.4743
H 3.0734 -0.9589 4.0741
H -0.0049 -2.9188 4.2769
H -0.8790 -2.4969 2.8835
H -1.9814 -0.8779 -0.9976
H -3.6078 0.5606 0.1323
H -2.4893 0.0999 1.4175
H -1.3517 2.1955 1.3335
H -2.9611 2.7553 0.9074
H -0.6140 2.9499 -0.7203
H -2.9388 4.2519 -0.9677
H -2.0315 3.8780 -2.4329
H -4.3122 2.2279 -1.2657
H -4.2476 2.9130 -2.8829
H -3.4306 0.3397 -2.4944
H -2.5349 1.3883 -3.5778
H -0.6855 1.0865 -2.2313